# Acidities (computed, isolated molecules, 298.15 K, ±3 kJ/mol)

## C=CC1(S(=O)(=O)Nc2n[nH]cc2COC)CCCCC1

ion formed: atom; deprotonation enthalpy (kJ/mol)
C=CC1(S(=O)(=O)[N-]c2n[nH]cc2COC)CCCCC1: N; 1405.8
C=CC1(S(=O)(=O)Nc2n[n-]cc2COC)CCCCC1: N; 1409.9

## C=CC1(SC)CCNC1

C=CC1(SC)CC[N-]C1: N; 1610.9

## C=CC12CCCNC1(C(CO)NC(=O)c1ccccc1)CCC2

C=CC12CCCNC1(C(CO)[N-]C(=O)c1ccccc1)CCC2: N; 1442.5
C=CC12CCCNC1(C(C[O-])NC(=O)c1ccccc1)CCC2: O; 1500.5

## C=CC12CNCC(NC)CC1NCN2CN(C)C

C=CC12CNCC(NC)CC1[N-]CN2CN(C)C: N; 1574.3
C=CC12CNCC([N-]C)CC1NCN2CN(C)C: N; 1595.0
C=CC12C[N-]CC(NC)CC1NCN2CN(C)C: N; 1596.4

## C=CC1C(C(=O)O)C1(CC(=O)c1ccccc1)Sc1cnno1

C=CC1C(C(=O)O)C1([CH-]C(=O)c1ccccc1)Sc1cnno1: C; 1365.0
C=CC1C(C(=O)[O-])C1(CC(=O)c1ccccc1)Sc1cnno1: O; 1379.3
C=CC1[C-](C(=O)O)C1(CC(=O)c1ccccc1)Sc1cnno1: C; 1490.4